Proton affinities of CC(=O)OCCc1cccc(C(C)(C)C)c1 (computed, isolated molecules, 298.15 K, from a machine-learned potential, ±0.6 kcal/mol)

ion formed: atom, proton affinity (kcal/mol)
CC(=[OH+])OCCc1cccc(C(C)(C)C)c1: O, 206.2
CC(=O)[OH+]CCc1cccc(C(C)(C)C)c1: O, 190.5